**Reaction thermochemistry, computed (gas phase, 298.15 K, from a machine-learned potential, ±0.7 kcal/mol)**

reaction: ΔH (kcal/mol), Gibbs energy of reaction (kcal/mol), log10 K
O=[N+]([O-])c1cc2ccc(S)cc2o1 + 3 [H][H] ⇌ Nc1cc2ccc(S)cc2o1 + 2 O: -117.0, -114.3, 83.8
CN(C)CC(=S)c1cccs1 + ClCl ⇌ CN(C)CC(=S)c1ccc(Cl)s1 + Cl: -25.9, -25.5, 18.7
C#CCNc1cccc(C#N)c1 + [H][H] ⇌ C=CCNc1cccc(C#N)c1: -42.2, -33.2, 24.4
C1NC2CCC2N1 + [H][H] ⇌ CC1NCNC1C: -34.7, -27.5, 20.2
CC(=O)Nc1cccc(C=CCC2CC2)c1 + ClCl ⇌ O=C(CCl)Nc1cccc(C=CCC2CC2)c1 + Cl: -26.8, -25.5, 18.7
Nc1[nH]ncc1O + ClCl ⇌ Nc1[nH]nc(Cl)c1O + Cl: -29.4, -28.7, 21.1
O=C(O)c1nc(-c2ccccc2)co1 + O[N+](=O)[O-] ⇌ O=C(O)c1nc(-c2ccc([N+](=O)[O-])cc2)co1 + O: -29.5, -28.1, 20.6
CSCSSC + OO ⇌ CSSCS(C)=O + O: -52.0, -50.1, 36.7
C=C(c1ccc([N+](=O)[O-])cc1)C1CC1 + Cl ⇌ O=[N+]([O-])c1ccc(C(CCl)C2CC2)cc1: -11.3, -0.8, 0.6
CS(=O)(=O)c1cccc(NCO)c1 + ClCl ⇌ CS(=O)(=O)c1cc(Cl)cc(NCO)c1 + Cl: -28.6, -28.1, 20.6
CC(C)(C)c1csc(-c2ccccc2)n1 + C ⇌ CC + CC(C)c1csc(-c2ccccc2)n1: 5.2, 3.6, -2.6